Conformers, calculated (isolated molecules, atoms numbered as in the SMILES, hydrogens last, from a machine-learned potential, ±0.4 kJ/mol)

**CCCO[C@H]1C[C@@H]([C@](C[C@@H]2CCO2)(C(N)=O)S(N)(=O)=O)CS1**

{"conformer": "1", "shape": "C1-C2-C3-O4 66°; C2-C3-O4-C5 -179°; C3-O4-C5-C6 179°; C6-C7-C8-C9 -51°; C7-C8-C9-C10 -55°; hydrogen bond N15-H···O20 2.00 Å; hydrogen bond N18-H···O4 1.91 Å", "relative_energy_kj_per_mol": 0.0}
{"conformer": "2", "shape": "C1-C2-C3-O4 -65°; C2-C3-O4-C5 172°; C3-O4-C5-C6 -68°; C6-C7-C8-C9 176°; C7-C8-C9-C10 50°; hydrogen bond N15-H···O19 1.95 Å; hydrogen bond N18-H···O13 1.89 Å", "relative_energy_kj_per_mol": 7.3}
{"conformer": "3", "shape": "C1-C2-C3-O4 177°; C2-C3-O4-C5 119°; C3-O4-C5-C6 -62°; C6-C7-C8-C9 -169°; C7-C8-C9-C10 69°; hydrogen bond N15-H···O19 1.92 Å; hydrogen bond N18-H···O13 1.94 Å", "relative_energy_kj_per_mol": 12.1}
{"conformer": "4", "shape": "C1-C2-C3-O4 64°; C2-C3-O4-C5 -176°; C3-O4-C5-C6 174°; C6-C7-C8-C9 -68°; C7-C8-C9-C10 -44°; hydrogen bond N15-H···O20 2.10 Å", "relative_energy_kj_per_mol": 16.3}
{"conformer": "5", "shape": "C1-C2-C3-O4 176°; C2-C3-O4-C5 81°; C3-O4-C5-C6 77°; C6-C7-C8-C9 74°; C7-C8-C9-C10 85°; hydrogen bond N15-H···O19 1.93 Å; hydrogen bond N18-H···O13 1.93 Å", "relative_energy_kj_per_mol": 20.1}

**CCCO[C@H]1C[C@H]1OC**

{"conformer": "1", "shape": "C1-C2-C3-O4 -63°; C2-C3-O4-C5 178°; C3-O4-C5-C6 -149°; C6-C7-O8-C9 -78°", "relative_energy_kj_per_mol": 0.0}
{"conformer": "2", "shape": "C1-C2-C3-O4 -65°; C2-C3-O4-C5 172°; C3-O4-C5-C6 -149°; C6-C7-O8-C9 -78°", "relative_energy_kj_per_mol": 0.0}
{"conformer": "3", "shape": "C1-C2-C3-O4 62°; C2-C3-O4-C5 179°; C3-O4-C5-C6 -149°; C6-C7-O8-C9 -78°", "relative_energy_kj_per_mol": 0.7}
{"conformer": "4", "shape": "C1-C2-C3-O4 -179°; C2-C3-O4-C5 -178°; C3-O4-C5-C6 79°; C6-C7-O8-C9 148°", "relative_energy_kj_per_mol": 1.4}

**CCCO[C@H]1CCC[C@@](C(C)=O)(C(C)(C)C)N1**

{"conformer": "1", "shape": "C1-C2-C3-O4 -65°; C2-C3-O4-C5 171°; C3-O4-C5-C6 164°; C8-C9-C10-C11 -147°; C8-C9-C13-C14 -168°; O4 on C5 equatorial; C10 on C9 axial; C13 on C9 equatorial", "relative_energy_kj_per_mol": 0.0}
{"conformer": "2", "shape": "C1-C2-C3-O4 -179°; C2-C3-O4-C5 -83°; C3-O4-C5-C6 165°; C8-C9-C10-C11 -147°; C8-C9-C13-C14 -168°; O4 on C5 equatorial; C10 on C9 axial; C13 on C9 equatorial", "relative_energy_kj_per_mol": 3.4}
{"conformer": "3", "shape": "C1-C2-C3-O4 63°; C2-C3-O4-C5 -111°; C3-O4-C5-C6 165°; C8-C9-C10-C11 -147°; C8-C9-C13-C14 -47°; O4 on C5 equatorial; C10 on C9 axial; C13 on C9 equatorial", "relative_energy_kj_per_mol": 5.2}
{"conformer": "4", "shape": "C1-C2-C3-O4 55°; C2-C3-O4-C5 90°; C3-O4-C5-C6 161°; C8-C9-C10-C11 -147°; C8-C9-C13-C14 -168°; O4 on C5 equatorial; C10 on C9 axial; C13 on C9 equatorial", "relative_energy_kj_per_mol": 5.8}
{"conformer": "5", "shape": "C1-C2-C3-O4 66°; C2-C3-O4-C5 -156°; C3-O4-C5-C6 -56°; C8-C9-C10-C11 32°; C8-C9-C13-C14 51°; O4 on C5 equatorial; C10 on C9 axial; C13 on C9 equatorial", "relative_energy_kj_per_mol": 6.4}

**CCCOC1CCCCC1**

{"conformer": "1", "shape": "C1-C2-C3-O4 62°; C2-C3-O4-C5 -176°; C3-O4-C5-C6 163°; O4 on C5 equatorial", "relative_energy_kj_per_mol": 0.0}
{"conformer": "2", "shape": "C1-C2-C3-O4 -64°; C2-C3-O4-C5 180°; C3-O4-C5-C6 -78°; O4 on C5 equatorial", "relative_energy_kj_per_mol": 0.1}
{"conformer": "3", "shape": "C1-C2-C3-O4 -179°; C2-C3-O4-C5 178°; C3-O4-C5-C6 -162°; O4 on C5 equatorial", "relative_energy_kj_per_mol": 0.9}
{"conformer": "4", "shape": "C1-C2-C3-O4 60°; C2-C3-O4-C5 84°; C3-O4-C5-C6 -154°; O4 on C5 equatorial", "relative_energy_kj_per_mol": 4.4}
{"conformer": "5", "shape": "C1-C2-C3-O4 -177°; C2-C3-O4-C5 -87°; C3-O4-C5-C6 -85°; O4 on C5 equatorial", "relative_energy_kj_per_mol": 5.1}